Conformers of CCC(C)(C)c1cccc(C(C)(C)C)c1, computed (gas phase, atoms numbered as in the SMILES, hydrogens last, ±0.1 kcal/mol)

{"conformer": "1", "shape": "C1-C2-C3-C4 -63°; C2-C3-C6-C7 58°; C9-C10-C11-C12 0°", "relative_energy_kcal_per_mol": 0.00}
{"conformer": "2", "shape": "C1-C2-C3-C4 64°; C2-C3-C6-C7 123°; C9-C10-C11-C12 0°", "relative_energy_kcal_per_mol": 0.02}
{"conformer": "3", "shape": "C1-C2-C3-C4 60°; C2-C3-C6-C7 112°; C9-C10-C11-C12 -180°", "relative_energy_kcal_per_mol": 1.21}
{"conformer": "4", "shape": "C1-C2-C3-C4 -60°; C2-C3-C6-C7 68°; C9-C10-C11-C12 2°", "relative_energy_kcal_per_mol": 1.23}